# Proton affinities, computed (gas phase, 298.15 K, ±0.5 kcal/mol)

## CCCNS(=O)(=O)CF

ion formed,atom,proton affinity (kcal/mol)
CCCNS(=O)(=[OH+])CF,O,188.7

## COCCC(=O)OO

ion formed,atom,proton affinity (kcal/mol)
COCCC(=[OH+])OO,O,201.2
C[OH+]CCC(=O)OO,O,201.0

## CC(=O)N(C)CC=O

ion formed,atom,proton affinity (kcal/mol)
CC(=[OH+])N(C)CC=O,O,215.4

## COC=COP(=O)(O)O

ion formed,atom,proton affinity (kcal/mol)
COC=COP(O)(O)=[OH+],O,209.1
COC=C[OH+]P(=O)(O)O,O,179.7
COC=COP(=O)(O)[OH2+],O,176.7

## NNC1CNCS1

ion formed,atom,proton affinity (kcal/mol)
NNC1C[NH2+]CS1,N,227.0
N[NH2+]C1CNCS1,N,220.2
[NH3+]NC1CNCS1,N,217.0

## C=CCOCC(F)(F)F

ion formed,atom,proton affinity (kcal/mol)
C=CC[OH+]CC(F)(F)F,O,184.7

## CC(=O)C1CCN(O)C1

ion formed,atom,proton affinity (kcal/mol)
CC(=O)C1CC[NH+](O)C1,N,225.0
CC(=[OH+])C1CCN(O)C1,O,213.6